Computed electron affinities of radicals (gas phase, 298.15 K, machine-learned potential, ±0.6 kcal/mol)

radical,anion,electron affinity (kcal/mol)
[CH2]C(=O)Oc1cscc1C(=O)OC,[CH2-]C(=O)Oc1cscc1C(=O)OC,52.8
[CH2]C(=O)Oc1ccc2c(C=O)c[nH]c2c1,[CH2-]C(=O)Oc1ccc2c(C=O)c[nH]c2c1,53.9
CC(=O)Oc1ccc2c(c1)[N]C=C2C=O,CC(=O)Oc1ccc2c(C=O)c[n-]c2c1,76.1